Conformers (computed, gas phase, atoms numbered as in the SMILES, hydrogens last, ±0.4 kJ/mol)

O=CCOC(=O)OCCC(=O)O:

conformer: shape | energy above the lowest (kJ/mol)
1: O1-C2-C3-O4 -1°; C2-C3-O4-C5 72°; C3-O4-C5-O6 8°; O4-C5-O7-C8 179°; C5-O7-C8-C9 -78° | 0.0
2: O1-C2-C3-O4 179°; C2-C3-O4-C5 -70°; C3-O4-C5-O6 1°; O4-C5-O7-C8 179°; C5-O7-C8-C9 -175° | 2.4
3: O1-C2-C3-O4 -2°; C2-C3-O4-C5 74°; C3-O4-C5-O6 8°; O4-C5-O7-C8 -180°; C5-O7-C8-C9 81° | 2.8
4: O1-C2-C3-O4 175°; C2-C3-O4-C5 173°; C3-O4-C5-O6 -1°; O4-C5-O7-C8 180°; C5-O7-C8-C9 -80° | 5.6
5: O1-C2-C3-O4 3°; C2-C3-O4-C5 -68°; C3-O4-C5-O6 -15°; O4-C5-O7-C8 -168°; C5-O7-C8-C9 73°; hydrogen bond O12-H···O1 1.98 Å | 6.3

CC(=O)C[C@@H](CCO)c1ccccc1:

1: C1-C2-C4-C5 180°; C2-C4-C5-C6 90°; C4-C5-C6-C7 -61°; C5-C6-C7-O8 -63°; C6-C7-O8-H25 77°; hydrogen bond O8-H···O3 1.97 Å | 0.0
2: C1-C2-C4-C5 -161°; C2-C4-C5-C6 81°; C4-C5-C6-C7 -59°; C5-C6-C7-O8 75°; C6-C7-O8-H25 -171° | 5.3
3: C1-C2-C4-C5 131°; C2-C4-C5-C6 172°; C4-C5-C6-C7 177°; C5-C6-C7-O8 57°; C6-C7-O8-H25 -79° | 6.9
4: C1-C2-C4-C5 114°; C2-C4-C5-C6 174°; C4-C5-C6-C7 -177°; C5-C6-C7-O8 180°; C6-C7-O8-H25 -64° | 9.0
5: C1-C2-C4-C5 78°; C2-C4-C5-C6 64°; C4-C5-C6-C7 -176°; C5-C6-C7-O8 60°; C6-C7-O8-H25 179° | 9.0

CC(C)[C@@H]1CCC[C@H](C(C)(C)C)O1:

1: C1-C2-C4-C5 179°; C7-C8-C9-C10 177°; C2 on C4 equatorial; C9 on C8 equatorial | 0.0
2: C1-C2-C4-C5 -172°; C7-C8-C9-C10 177°; C2 on C4 equatorial; C9 on C8 equatorial | 0.8
3: C1-C2-C4-C5 180°; C7-C8-C9-C10 -56° | 20.7
4: C1-C2-C4-C5 59°; C7-C8-C9-C10 -67° | 20.9

C=C=CCB(O)O:

1: C2-C3-C4-B5 -1°; C3-C4-B5-O6 -176°; C4-B5-O6-H13 -179°; C4-B5-O7-H14 -2° | 0.0
2: C2-C3-C4-B5 98°; C3-C4-B5-O6 162°; C4-B5-O6-H13 178°; C4-B5-O7-H14 1° | 0.7
3: C2-C3-C4-B5 98°; C3-C4-B5-O6 -21°; C4-B5-O6-H13 2°; C4-B5-O7-H14 -2° | 9.9

COC(=O)[P@@H]COc1ccccc1:

1: C1-O2-C3-O4 0°; O2-C3-P5-C6 -140°; C3-P5-C6-O7 60°; P5-C6-O7-C8 -177°; C6-O7-C8-C9 -1° | 0.0
2: C1-O2-C3-O4 2°; O2-C3-P5-C6 47°; C3-P5-C6-O7 51°; P5-C6-O7-C8 -176°; C6-O7-C8-C9 -2° | 1.5
3: C1-O2-C3-O4 0°; O2-C3-P5-C6 -142°; C3-P5-C6-O7 61°; P5-C6-O7-C8 78°; C6-O7-C8-C9 -176° | 1.5
4: C1-O2-C3-O4 2°; O2-C3-P5-C6 49°; C3-P5-C6-O7 50°; P5-C6-O7-C8 78°; C6-O7-C8-C9 -173° | 4.2

NC[C@@H](N)C(=O)OCCc1ccccc1:

1: H16-N1-C2-C3 -173°; N1-C2-C3-N4 -56°; C2-C3-N4-H21 -157°; C2-C3-C5-O6 -118°; C3-C5-O7-C8 -180° | 0.0
2: H16-N1-C2-C3 -67°; N1-C2-C3-N4 56°; C2-C3-N4-H21 -105°; C2-C3-C5-O6 -129°; C3-C5-O7-C8 -179°; hydrogen bond N4-H···O6 2.17 Å | 6.4
3: H16-N1-C2-C3 -167°; N1-C2-C3-N4 57°; C2-C3-N4-H21 84°; C2-C3-C5-O6 -98°; C3-C5-O7-C8 -177° | 6.6
4: H16-N1-C2-C3 61°; N1-C2-C3-N4 176°; C2-C3-N4-H21 180°; C2-C3-C5-O6 -11°; C3-C5-O7-C8 172° | 9.1